Calculated enthalpies of isomers of C7H9ClS (isolated molecules, 298.15 K, machine-learned potential, ±1.7 kJ/mol):

isomer                     enthalpy above the lowest of these (kJ/mol)
C=C/C=C/S[C@@H](Cl)C=C     170.4
S/C=C/C=C/C=C/CCl          128.0
CS[C@H]1C=C[C@@H](Cl)C=C1  72.9
CC(C)c1cscc1Cl             4.7
ClCCCc1cccs1               0.0